## Reaction enthalpies from bond strengths, computed (gas phase, 298.15 K, bond dissociation enthalpies in kJ/mol, ±2 kJ/mol)

CC(C)C1CC1=O + hydrogen peroxide (OO) -> water (O) + CC(C)(O)C1CC1=O: ΔH -280 kJ/mol
  broken: H-C in CC(C)C1CC1=O 398, O-O in hydrogen peroxide (OO) 210
  formed: H-O in water (O) 496, C-O in CC(C)(O)C1CC1=O 392